# Enthalpies of homolysis of NCc1ccc2cc(F)oc2c1, computed (gas phase, 298.15 K, ±0.5 kcal/mol)

bond	radicals formed	enthalpy of homolysis (kcal/mol)
C-N	[NH2] + [CH2]c1ccc2cc(F)oc2c1	72.5
C-C	[CH2]N + Fc1cc2cc[c]cc2o1	95.6
C-F	NCc1ccc2c[c]oc2c1 + [F]	131.1
N-H	[NH]Cc1ccc2cc(F)oc2c1 + [H]	100.6
C-H	N[CH]c1ccc2cc(F)oc2c1 + [H]	80.4
C-H	NCc1[c]cc2cc(F)oc2c1 + [H]	112.8
C-H	NCc1c[c]c2cc(F)oc2c1 + [H]	113.4
C-H	NCc1ccc2[c]c(F)oc2c1 + [H]	122.0
C-H	NCc1[c]c2oc(F)cc2cc1 + [H]	115.1